Bond lengths and angles, computed (gas phase, atoms numbered as in the SMILES, hydrogens last)

C#CCC(=O)C(=O)C(F)(F)F

{"bond": "C1#C2", "length_angstrom": 1.204}
{"bond": "C2-C3", "length_angstrom": 1.460}
{"bond": "C3-C4", "length_angstrom": 1.515}
{"bond": "C4=O5", "length_angstrom": 1.203}
{"bond": "C4-C6", "length_angstrom": 1.534}
{"bond": "C6=O7", "length_angstrom": 1.199}
{"bond": "C6-C8", "length_angstrom": 1.545}
{"bond": "C8-F9", "length_angstrom": 1.322}
{"bond": "C8-F10", "length_angstrom": 1.330}
{"bond": "C8-F11", "length_angstrom": 1.330}

{"angle": "C1-C2-C3", "value_degrees": 177.0}
{"angle": "C2-C3-C4", "value_degrees": 109.7}
{"angle": "C3-C4-O5", "value_degrees": 124.6}
{"angle": "C3-C4-C6", "value_degrees": 115.5}
{"angle": "O5-C4-C6", "value_degrees": 119.9}
{"angle": "C4-C6-O7", "value_degrees": 122.0}
{"angle": "C4-C6-C8", "value_degrees": 116.8}
{"angle": "O7-C6-C8", "value_degrees": 121.1}
{"angle": "C6-C8-F9", "value_degrees": 110.3}
{"angle": "C6-C8-F10", "value_degrees": 110.2}
{"angle": "C6-C8-F11", "value_degrees": 110.4}
{"angle": "F9-C8-F10", "value_degrees": 108.5}
{"angle": "F9-C8-F11", "value_degrees": 108.5}
{"angle": "F10-C8-F11", "value_degrees": 108.9}

C#CCC(=O)C(=O)C(F)F

{"bond": "C1#C2", "length_angstrom": 1.204}
{"bond": "C2-C3", "length_angstrom": 1.460}
{"bond": "C3-C4", "length_angstrom": 1.513}
{"bond": "C4=O5", "length_angstrom": 1.206}
{"bond": "C4-C6", "length_angstrom": 1.529}
{"bond": "C6=O7", "length_angstrom": 1.201}
{"bond": "C6-C8", "length_angstrom": 1.533}
{"bond": "C8-F9", "length_angstrom": 1.340}
{"bond": "C8-F10", "length_angstrom": 1.357}

{"angle": "C1-C2-C3", "value_degrees": 177.2}
{"angle": "C2-C3-C4", "value_degrees": 109.9}
{"angle": "C3-C4-O5", "value_degrees": 124.6}
{"angle": "C3-C4-C6", "value_degrees": 116.7}
{"angle": "O5-C4-C6", "value_degrees": 118.6}
{"angle": "C4-C6-O7", "value_degrees": 121.7}
{"angle": "C4-C6-C8", "value_degrees": 115.1}
{"angle": "O7-C6-C8", "value_degrees": 123.1}
{"angle": "C6-C8-F9", "value_degrees": 109.6}
{"angle": "C6-C8-F10", "value_degrees": 107.1}
{"angle": "F9-C8-F10", "value_degrees": 108.6}

C#CCC(=O)C(=O)[C@H]1CO1

{"bond": "C1#C2", "length_angstrom": 1.204}
{"bond": "C2-C3", "length_angstrom": 1.459}
{"bond": "C3-C4", "length_angstrom": 1.516}
{"bond": "C4=O5", "length_angstrom": 1.206}
{"bond": "C4-C6", "length_angstrom": 1.533}
{"bond": "C6=O7", "length_angstrom": 1.210}
{"bond": "C6-C8", "length_angstrom": 1.487}
{"bond": "C8-C9", "length_angstrom": 1.471}
{"bond": "C9-O10", "length_angstrom": 1.422}
{"bond": "O10-C8", "length_angstrom": 1.427}

{"angle": "C1-C2-C3", "value_degrees": 176.9}
{"angle": "C2-C3-C4", "value_degrees": 110.7}
{"angle": "C3-C4-O5", "value_degrees": 123.6}
{"angle": "C3-C4-C6", "value_degrees": 115.5}
{"angle": "O5-C4-C6", "value_degrees": 120.7}
{"angle": "C4-C6-O7", "value_degrees": 118.3}
{"angle": "C4-C6-C8", "value_degrees": 119.2}
{"angle": "O7-C6-C8", "value_degrees": 122.6}
{"angle": "C6-C8-C9", "value_degrees": 121.5}
{"angle": "C6-C8-O10", "value_degrees": 115.0}
{"angle": "C9-C8-O10", "value_degrees": 58.7}
{"angle": "C8-C9-O10", "value_degrees": 59.1}
{"angle": "C9-O10-C8", "value_degrees": 62.2}

C#CCC(=O)C(=O)CC=C

{"bond": "C1#C2", "length_angstrom": 1.203}
{"bond": "C2-C3", "length_angstrom": 1.454}
{"bond": "C3-C4", "length_angstrom": 1.514}
{"bond": "C4=O5", "length_angstrom": 1.206}
{"bond": "C4-C6", "length_angstrom": 1.537}
{"bond": "C6=O7", "length_angstrom": 1.209}
{"bond": "C6-C8", "length_angstrom": 1.508}
{"bond": "C8-C9", "length_angstrom": 1.504}
{"bond": "C9=C10", "length_angstrom": 1.331}

{"angle": "C1-C2-C3", "value_degrees": 179.6}
{"angle": "C2-C3-C4", "value_degrees": 113.3}
{"angle": "C3-C4-O5", "value_degrees": 125.0}
{"angle": "C3-C4-C6", "value_degrees": 115.1}
{"angle": "O5-C4-C6", "value_degrees": 119.9}
{"angle": "C4-C6-O7", "value_degrees": 119.3}
{"angle": "C4-C6-C8", "value_degrees": 116.6}
{"angle": "O7-C6-C8", "value_degrees": 124.2}
{"angle": "C6-C8-C9", "value_degrees": 110.5}
{"angle": "C8-C9-C10", "value_degrees": 123.1}

C#CCC(=O)C(=O)S(C)(=O)=O

{"bond": "C1#C2", "length_angstrom": 1.204}
{"bond": "C2-C3", "length_angstrom": 1.460}
{"bond": "C3-C4", "length_angstrom": 1.516}
{"bond": "C4=O5", "length_angstrom": 1.201}
{"bond": "C4-C6", "length_angstrom": 1.536}
{"bond": "C6=O7", "length_angstrom": 1.199}
{"bond": "C6-S8", "length_angstrom": 1.838}
{"bond": "S8-C9", "length_angstrom": 1.763}
{"bond": "S8=O10", "length_angstrom": 1.430}
{"bond": "S8=O11", "length_angstrom": 1.429}

{"angle": "C1-C2-C3", "value_degrees": 176.9}
{"angle": "C2-C3-C4", "value_degrees": 109.7}
{"angle": "C3-C4-O5", "value_degrees": 125.1}
{"angle": "C3-C4-C6", "value_degrees": 115.3}
{"angle": "O5-C4-C6", "value_degrees": 119.6}
{"angle": "C4-C6-O7", "value_degrees": 123.3}
{"angle": "C4-C6-S8", "value_degrees": 115.7}
{"angle": "O7-C6-S8", "value_degrees": 121.0}
{"angle": "C6-S8-C9", "value_degrees": 100.8}
{"angle": "C6-S8-O10", "value_degrees": 106.3}
{"angle": "C6-S8-O11", "value_degrees": 108.1}
{"angle": "C9-S8-O10", "value_degrees": 109.1}
{"angle": "C9-S8-O11", "value_degrees": 108.8}
{"angle": "O10-S8-O11", "value_degrees": 121.7}

C#CCC(=O)C(=O)c1ccc(C(F)(F)F)cc1

{"bond": "C1#C2", "length_angstrom": 1.204}
{"bond": "C2-C3", "length_angstrom": 1.461}
{"bond": "C3-C4", "length_angstrom": 1.517}
{"bond": "C4=O5", "length_angstrom": 1.206}
{"bond": "C4-C6", "length_angstrom": 1.534}
{"bond": "C6=O7", "length_angstrom": 1.214}
{"bond": "C6-C8", "length_angstrom": 1.484}
{"bond": "C8:C9", "length_angstrom": 1.397}
{"bond": "C9:C10", "length_angstrom": 1.384}
{"bond": "C10:C11", "length_angstrom": 1.393}
{"bond": "C11-C12", "length_angstrom": 1.502}
{"bond": "C12-F13", "length_angstrom": 1.335}
{"bond": "C12-F14", "length_angstrom": 1.336}
{"bond": "C12-F15", "length_angstrom": 1.340}
{"bond": "C11:C16", "length_angstrom": 1.389}
{"bond": "C16:C17", "length_angstrom": 1.389}
{"bond": "C17:C8", "length_angstrom": 1.395}

{"angle": "C1-C2-C3", "value_degrees": 176.5}
{"angle": "C2-C3-C4", "value_degrees": 109.2}
{"angle": "C3-C4-O5", "value_degrees": 123.7}
{"angle": "C3-C4-C6", "value_degrees": 115.4}
{"angle": "O5-C4-C6", "value_degrees": 120.8}
{"angle": "C4-C6-O7", "value_degrees": 116.8}
{"angle": "C4-C6-C8", "value_degrees": 120.1}
{"angle": "O7-C6-C8", "value_degrees": 123.1}
{"angle": "C6-C8-C9", "value_degrees": 117.9}
{"angle": "C6-C8-C17", "value_degrees": 122.0}
{"angle": "C9-C8-C17", "value_degrees": 120.1}
{"angle": "C8-C9-C10", "value_degrees": 120.1}
{"angle": "C9-C10-C11", "value_degrees": 119.5}
{"angle": "C10-C11-C12", "value_degrees": 119.5}